## Vibrations, computed (isolated molecules, harmonic)

### CO[C@@H](O)/C=C\c1ccc(Cl)cc1, C10H11ClO2

Frequencies (harmonic, cm-1): 32, 67, 85, 103, 133, 162, 192, 250, 264, 303, 335, 349, 375, 420, 459, 493, 559, 592, 623, 642, 705, 730, 769, 817, 848, 867, 971, 992, 998, 1003, 1016, 1035, 1087, 1121, 1130, 1159, 1187, 1197, 1205, 1227, 1239, 1287, 1314, 1340, 1376, 1427, 1436, 1463, 1480, 1499, 1522, 1532, 1610, 1643, 1699, 3019, 3045, 3096, 3149, 3154, 3176, 3180, 3201, 3213, 3214, 3814
Zero-point energy: 500.2 kJ/mol
Entropy at 298.15 K (vibrations below 60 cm^-1 counted as 60): 470.5 J/(mol K)
Rotational constants (GHz): 1.583, 0.287, 0.263

### CO/C=C/[C@@H](O)C(F)F, C5H8F2O2

Frequencies (harmonic, cm-1): 65, 69, 90, 166, 230, 246, 253, 295, 332, 352, 405, 509, 579, 628, 729, 841, 947, 978, 981, 1074, 1108, 1156, 1175, 1184, 1205, 1255, 1261, 1292, 1334, 1372, 1394, 1429, 1453, 1480, 1504, 1516, 1707, 3021, 3030, 3100, 3115, 3168, 3192, 3215, 3851
Zero-point energy: 348.6 kJ/mol
Entropy at 298.15 K (vibrations below 60 cm^-1 counted as 60): 409.8 J/(mol K)
Rotational constants (GHz): 2.497, 0.857, 0.788

### CO/C=C/[C@@H](O)C1CC1, C7H12O2

Frequencies (harmonic, cm-1): 67, 75, 87, 175, 249, 262, 268, 284, 313, 329, 442, 476, 613, 649, 784, 808, 831, 849, 939, 968, 972, 1006, 1018, 1054, 1084, 1135, 1141, 1163, 1184, 1201, 1208, 1221, 1250, 1260, 1285, 1346, 1379, 1393, 1448, 1464, 1478, 1502, 1515, 1517, 1701, 2992, 3025, 3093, 3150, 3155, 3163, 3169, 3190, 3193, 3240, 3253, 3846
Zero-point energy: 477.7 kJ/mol
Entropy at 298.15 K (vibrations below 60 cm^-1 counted as 60): 409.3 J/(mol K)
Rotational constants (GHz): 3.732, 0.737, 0.694